Bond lengths and angles of C[C@@H]([C@H]1CNCC[C@@H]2CC[C@@H]21)n1nc(C(=O)O)c(C(F)(F)F)n1, calculated (isolated molecules, atoms numbered as in the SMILES, hydrogens last):

bond: length (Å)
C1-C2: 1.517
C2-C3: 1.538
C3-C4: 1.540
C4-N5: 1.452
N5-C6: 1.455
C6-C7: 1.529
C7-C8: 1.519
C8-C9: 1.548
C9-C10: 1.542
C10-C11: 1.549
C2-N12: 1.469
N12:N13: 1.314
N13:C14: 1.338
C14-C15: 1.472
C15=O16: 1.203
C15-O17: 1.342
C14:C18: 1.401
C18-C19: 1.499
C19-F20: 1.333
C19-F21: 1.331
C19-F22: 1.332
C18:N23: 1.329
C11-C3: 1.522
N23:N12: 1.324
C11-C8: 1.557
C1-H24: 1.088
C1-H25: 1.088
C1-H26: 1.086
C2-H27: 1.091
C3-H28: 1.095
C4-H29: 1.093
C4-H30: 1.094
N5-H31: 1.012
C6-H32: 1.094
C6-H33: 1.090
C7-H34: 1.094
C7-H35: 1.095
C8-H36: 1.092
C9-H37: 1.089
C9-H38: 1.088
C10-H39: 1.088
C10-H40: 1.090
C11-H41: 1.092
O17-H42: 0.966

angle: value (degrees)
C1-C2-C3: 115.2
C1-C2-N12: 109.8
C3-C2-N12: 109.5
C2-C3-C4: 109.4
C2-C3-C11: 112.6
C4-C3-C11: 113.3
C3-C4-N5: 116.0
C4-N5-C6: 116.5
N5-C6-C7: 117.4
C6-C7-C8: 113.5
C7-C8-C9: 113.6
C7-C8-C11: 116.1
C9-C8-C11: 88.1
C8-C9-C10: 89.2